Heats of reaction (calculated, gas phase, 298.15 K, from a machine-learned potential, ±3 kJ/mol)

reaction: reaction enthalpy (kJ/mol)
CC12CCSC1CCO2 + ClCl (chlorine) = CC12CCSC1(Cl)CCO2 + Cl (hydrogen chloride): -120
CC12CCSC1CCO2 + ClCl (chlorine) = ClCC12CCSC1CCO2 + Cl (hydrogen chloride): -117
CC12NCC1CCS2 + ClCl (chlorine) = CC12NCC1CC(Cl)S2 + Cl (hydrogen chloride): -121
CC12NCC1CCS2 + OO (hydrogen peroxide) = CC12NCC1CCS2=O + O (water): -220
CC1C(O)CSC1CN + OO (hydrogen peroxide) = CC1C(O)CS(=O)C1CN + O (water): -211
CC1C(O)CSC1CN = CC1C=CSC1CN + O (water): 49
CC1CC(C)C(C)O1 + ClCl (chlorine) = CC1CC(CCl)OC1C + Cl (hydrogen chloride): -120
CC1CC(C)C(C)O1 + ClCl (chlorine) = CC1CC(C)C(C)(Cl)O1 + Cl (hydrogen chloride): -154
CC1CC(C)SCO1 + ClCl (chlorine) = CC1CC(CCl)OCS1 + Cl (hydrogen chloride): -115
CC1CC(C)SCO1 + OO (hydrogen peroxide) = CC1CC(C)S(=O)CO1 + O (water): -210
CC1CC(C=NO)C1 + ClCl (chlorine) = CC1CC(Cl)(C=NO)C1 + Cl (hydrogen chloride): -131
CC1CC(C=NO)C1 + [H][H] (hydrogen) = CC(C)CCC=NO: -137
CC1CC(C=O)C1 + NO (hydroxylamine) = CC1CC(C=NO)C1 + O (water): -56
CC1CC(C=O)C1 + C#N (hydrogen cyanide) = CC1CC(C(O)C#N)C1: -59
CC1CC(F)CC(S)S1 + ClCl (chlorine) = CC1(Cl)CC(F)CC(S)S1 + Cl (hydrogen chloride): -127
CC1CC(F)CC(S)S1 + ClCl (chlorine) = FC1CC(S)SC(CCl)C1 + Cl (hydrogen chloride): -114
CC1CC1(N)C=NO + [H][H] (hydrogen) = CCC(C)(N)C=NO: -146
CC1CC1(N)C=NO + [H][H] (hydrogen) = CC1CC1(N)CNO: -55
CC1CC1OCP(C)C + [H][H] (hydrogen) = CCC(C)OCP(C)C: -162
CC1CC1OCP(C)C + ClCl (chlorine) = CC1CC1OC(Cl)P(C)C + Cl (hydrogen chloride): -137
CC1CC1P(C)C + [H][H] (hydrogen) = CCC(C)P(C)C: -137
CC1CC1P(C)C + ClCl (chlorine) = CC1CC1P(C)CCl + Cl (hydrogen chloride): -115